**Conformers, calculated (isolated molecules, atoms numbered as in the SMILES, hydrogens last, machine-learned potential, ±0.1 kcal/mol)**

NC(=O)c1cc2cccc(N)c2[nH]1

conformer: shape | energy above the lowest (kcal/mol)
1: H14-N1-C2-O3 174°; N1-C2-C4-C5 1°; C9-C10-N11-H20 -12° | 0.00
2: H14-N1-C2-O3 2°; N1-C2-C4-C5 0°; C9-C10-N11-H20 -61° | 2.43
3: H14-N1-C2-O3 11°; N1-C2-C4-C5 162°; C9-C10-N11-H20 -9° | 4.03

NC(=O)c1cc2cccc(S)c2[nH]1

1: H14-N1-C2-O3 171°; N1-C2-C4-C5 0°; C9-C10-S11-H20 -110° | 0.00
2: H14-N1-C2-O3 -152°; N1-C2-C4-C5 -160°; C9-C10-S11-H20 -96° | 3.83

NC(=O)c1cc2cccc([N+](=O)[O-])c2[nH]1

1: H16-N1-C2-O3 -171°; N1-C2-C4-C5 0°; C9-C10-N11-O12 0° | 0.00
2: H16-N1-C2-O3 -9°; N1-C2-C4-C5 -162°; C9-C10-N11-O12 -178°; hydrogen bond N15-H···O12 2.14 Å | 2.85

NC(=O)c1cccc2cc(Br)[nH]c12

1: H14-N1-C2-O3 -163°; N1-C2-C4-C5 8°; hydrogen bond N12-H···O3 2.10 Å | 0.00
2: H14-N1-C2-O3 -12°; N1-C2-C4-C5 -154° | 4.62